## Deprotonation enthalpies, computed (gas phase, 298.15 K, ±2 kJ/mol)

### C1CCc2nnc(CNC3CC4SCCC4CN3)nc2CC1

ion formed: atom, deprotonation enthalpy (kJ/mol)
C1CCc2nnc(C[N-]C3CC4SCCC4CN3)nc2CC1: N, 1572
C1CCc2nnc(CNC3CC4SCCC4C[N-]3)nc2CC1: N, 1579

### C1CNC23OCCC2CSCCC3C1

C1C[N-]C23OCCC2CSCCC3C1: N, 1574

### C1CNC2CCC2NC1

C1C[N-]C2CCC2NC1: N, 1606